A distorted molecule: calculated forces (kJ/mol/Å, ±0.9) and positions (Å); atoms in the order of the SMILES, hydrogens last

COC(=O)CC(=O)OC(=O)CC(F)(F)F

Energy above the relaxed shape: 170.5 kJ/mol

C1: force (-350.1, -224.6, -406.5); at (3.690, 0.652, 1.284)
O2: force (269.0, 153.1, 121.7); at (2.480, 0.197, 1.997)
C3: force (-162.3, -4.6, 101.7); at (1.497, -0.137, 1.251)
O4: force (52.0, -8.8, -355.9); at (1.486, -0.224, 0.081)
C5: force (94.1, -471.0, 27.7); at (0.286, -0.440, 2.025)
C6: force (282.2, 893.9, 309.2); at (-0.846, -0.825, 1.116)
O7: force (-319.3, -907.2, -218.4); at (-1.336, -1.784, 0.871)
O8: force (-84.9, 153.4, -94.2); at (-1.438, 0.369, 0.805)
C9: force (-10.1, 67.6, -82.6); at (-2.233, 0.487, -0.323)
O10: force (79.4, -78.5, 35.2); at (-3.134, 1.281, -0.373)
C11: force (351.5, 294.4, -38.7); at (-1.719, -0.319, -1.518)
C12: force (113.7, -115.3, -32.4); at (-2.166, 0.208, -2.881)
F13: force (-73.8, 48.9, 119.3); at (-1.553, -0.523, -3.894)
F14: force (-100.0, -26.0, 19.7); at (-1.756, 1.461, -3.103)
F15: force (51.3, 83.9, -28.8); at (-3.482, 0.015, -3.021)
H16: force (-4.9, 141.3, 51.6); at (3.972, -0.244, 0.644)
H17: force (-1.4, -78.7, 43.9); at (3.474, 1.545, 0.655)
H18: force (288.8, 79.9, 322.6); at (4.386, 0.841, 1.952)
H19: force (-91.1, 177.3, 132.9); at (0.110, 0.237, 2.775)
H20: force (-15.3, 104.8, -42.3); at (0.532, -1.412, 2.569)
H21: force (-277.4, 12.2, -6.0); at (-0.505, -0.327, -1.495)
H22: force (-91.4, -296.0, 20.3); at (-2.013, -1.283, -1.436)